## Isomers, computed (gas phase, 298.15 K)

### C14H21N3 (±0.012 eV)

isomer: enthalpy above the lowest of these (eV)
c1cc(CN[C@@H]2CC[C@@H]3CCCC[C@H]32)cnn1: 0.000
c1cc(CN[C@@H]2CC[C@H]3CCCC[C@H]32)cnn1: 0.052
c1cc(CN[C@@H]2CC[C@H]3CCCC[C@@H]32)cnn1: 0.054
c1cc(CN[C@@H]2CC[C@@H]3CCCC[C@@H]32)cnn1: 0.226

### C10H22NO3P (±0.011 eV)

CO[C@@H]1OCC[C@]1(OCP(C)C)N(C)C: 0.000
CO[C@@H]1OCC[C@@]1(OCP(C)C)N(C)C: 0.129

### C4H5FO5 (±0.02 eV)

O=C(O)COC(=O)OCF: 0.000
O=C(O)COC(=O)[C@@H](O)F: 0.051
O=C(O)[C@@H](O)C(=O)OCF: 0.216

### C9H12N2S (±0.01 eV)

CN(/C=C/S)Cc1ccncc1: 0.000
CN(/C=C\S)Cc1ccncc1: 0.074

### C10H9FO3 (±0.03 eV)

CC(=O)OC(=O)Cc1ccc(F)cc1: 0.000
O=C[C@@H](Cc1ccc(F)cc1)C(=O)O: 0.274
COC(=O)CC(=O)c1ccc(F)cc1: 0.415
COC(=O)c1cccc(C(=O)CF)c1: 0.548
CC(=O)Oc1cccc(C(=O)CF)c1: 0.559
COc1ccc(C(=O)CC(=O)F)cc1: 0.578
O=C(/C=C/c1ccc(F)cc1)OCO: 0.646
O=C(CCO)C(=O)c1ccc(F)cc1: 0.982

### C9H18N4O (±0.01 eV)

C/C(=C/[C@@H]1CCCN1)N(N)/C(O)=C\N: 0.000
C/C(=C\[C@@H]1CCCN1)N(N)/C(O)=C/N: 0.024
C/C(=C/[C@@H]1CCCN1)N(N)/C(O)=C/N: 0.036
C/C(=C\[C@@H]1CCCN1)N(N)/C(O)=C\N: 0.157

### C12H15ClN4O5 (±0.014 eV)

NC(=O)O[C@@H](c1cn[nH]n1)[C@@H]1[C@@H](Cl)[C@H]2[C@@H](C=O)[C@@]2(CO)[C@H]1O: 0.000
NC(=O)O[C@@H](c1cn[nH]n1)[C@@H]1[C@H](Cl)[C@@H]2[C@H](C=O)[C@]2(CO)[C@@H]1O: 0.283

### C4H6N2 (±0.007 eV)

C/N=C/CC#N: 0.000
C/N=C\CC#N: 0.170